## Bond strengths, calculated (isolated molecules, 298.15 K, machine-learned potential, ±0.6 kcal/mol)

### C[Si](C)(CS)c1n[nH]c2c1CNC(S(N)(=O)=O)C2CO

| bond | radicals formed | bond dissociation enthalpy (kcal/mol) |
| --- | --- | --- |
| C-Si | C[Si](C)CS + NS(=O)(=O)C1NCc2[c]n[nH]c2C1CO | 110.1 |
| N-H | C[Si](C)(CS)c1n[nH]c2c1CNC(S([NH])(=O)=O)C2CO + hydrogen atom ([H]) | 107.9 |
| O-H | C[Si](C)(CS)c1n[nH]c2c1CNC(S(N)(=O)=O)C2C[O] + hydrogen atom ([H]) | 105.4 |
| N-H | C[Si](C)(CS)C1=N[N]C2=C1CNC(S(N)(=O)=O)C2CO + hydrogen atom ([H]) | 104.1 |
| C-H | [CH2][Si](C)(CS)c1n[nH]c2c1CNC(S(N)(=O)=O)C2CO + hydrogen atom ([H]) | 101.1 |
| N-H | C[Si](C)(CS)c1n[nH]c2c1C[N]C(S(N)(=O)=O)C2CO + hydrogen atom ([H]) | 97.7 |
| C-O | [CH2]C1c2[nH]nc([Si](C)(C)CS)c2CNC1S(N)(=O)=O + hydroxyl radical ([OH]) | 96.3 |
| C-H | C[Si](C)(CS)c1n[nH]c2c1CNC(S(N)(=O)=O)C2[CH]O + hydrogen atom ([H]) | 95.1 |
| C-Si | methyl radical ([CH3]) + C[Si](CS)c1n[nH]c2c1CNC(S(N)(=O)=O)C2CO | 93.2 |
| C-H | C[Si](C)([CH]S)c1n[nH]c2c1CNC(S(N)(=O)=O)C2CO + hydrogen atom ([H]) | 89.4 |
| C-H | C[Si](C)(CS)c1n[nH]c2c1CN[C](S(N)(=O)=O)C2CO + hydrogen atom ([H]) | 88.8 |
| C-Si | C[Si](C)c1n[nH]c2c1CNC(S(N)(=O)=O)C2CO + [CH2]S | 84.8 |
| C-H | C[Si](C)(CS)c1n[nH]c2c1CNC(S(N)(=O)=O)[C]2CO + hydrogen atom ([H]) | 84.4 |
| S-H | C[Si](C)(C[S])c1n[nH]c2c1CNC(S(N)(=O)=O)C2CO + hydrogen atom ([H]) | 83.5 |
| C-H | C[Si](C)(CS)c1n[nH]c2c1[CH]NC(S(N)(=O)=O)C2CO + hydrogen atom ([H]) | 82.7 |
| C-C | C[Si](C)(CS)c1n[nH]c2c1CNC(S(N)(=O)=O)[CH]2 + [CH2]O | 75.8 |
| C-S | [CH2][Si](C)(C)c1n[nH]c2c1CNC(S(N)(=O)=O)C2CO + sulfanyl radical ([SH]) | 73.8 |
| N-S | C[Si](C)(CS)c1n[nH]c2c1CNC([S](=O)=O)C2CO + amino radical ([NH2]) | 72.4 |
| C-S | C[Si](C)(CS)c1n[nH]c2c1CN[CH]C2CO + N[S](=O)=O | 67.8 |

### C[Si](C)(c1cccc(C(F)(F)F)c1Cl)C(O)O

| bond | radicals formed | bond dissociation enthalpy (kcal/mol) |
| --- | --- | --- |
| C-F | C[Si](C)(c1cccc([C](F)F)c1Cl)C(O)O + fluorine atom ([F]) | 120.2 |
| C-H | C[Si](C)(c1cc[c]c(C(F)(F)F)c1Cl)C(O)O + hydrogen atom ([H]) | 113.8 |
| C-H | C[Si](C)(c1c[c]cc(C(F)(F)F)c1Cl)C(O)O + hydrogen atom ([H]) | 113.5 |
| C-H | C[Si](C)(c1[c]ccc(C(F)(F)F)c1Cl)C(O)O + hydrogen atom ([H]) | 111.3 |
| C-C | C[Si](C)(c1ccc[c]c1Cl)C(O)O + F[C](F)F | 108.3 |
| C-Si | C[Si](C)C(O)O + FC(F)(F)c1ccc[c]c1Cl | 105.8 |
| C-H | [CH2][Si](C)(c1cccc(C(F)(F)F)c1Cl)C(O)O + hydrogen atom ([H]) | 101.3 |
| C-Cl | C[Si](C)(c1[c]c(C(F)(F)F)ccc1)C(O)O + chlorine atom ([Cl]) | 92.5 |
| C-Si | methyl radical ([CH3]) + C[Si](c1cccc(C(F)(F)F)c1Cl)C(O)O | 92.2 |
| O-H | C[Si](C)(c1cccc(C(F)(F)F)c1Cl)C([O])O + hydrogen atom ([H]) | 90.6 |
| C-O | C[Si](C)([CH]O)c1cccc(C(F)(F)F)c1Cl + hydroxyl radical ([OH]) | 89.7 |
| C-H | C[Si](C)([C](O)O)c1cccc(C(F)(F)F)c1Cl + hydrogen atom ([H]) | 87.6 |
| C-Si | C[Si](C)c1cccc(C(F)(F)F)c1Cl + O[CH]O | 82.2 |

### C[Si](CC(F)F)(CS(C)(=O)=O)n1nnc(Br)n1

| bond | radicals formed | bond dissociation enthalpy (kcal/mol) |
| --- | --- | --- |
| C-F | C[Si](C[CH]F)(CS(C)(=O)=O)n1nnc(Br)n1 + fluorine atom ([F]) | 120.4 |
| N-Si | C[Si](CC(F)F)CS(C)(=O)=O + BrC1=N[N]N=N1 | 115.3 |
| C-H | [CH2]S(=O)(=O)C[Si](C)(CC(F)F)n1nnc(Br)n1 + hydrogen atom ([H]) | 104.3 |
| C-H | [CH2][Si](CC(F)F)(CS(C)(=O)=O)n1nnc(Br)n1 + hydrogen atom ([H]) | 102.3 |
| C-H | C[Si](C[C](F)F)(CS(C)(=O)=O)n1nnc(Br)n1 + hydrogen atom ([H]) | 100.8 |
| C-H | C[Si]([CH]C(F)F)(CS(C)(=O)=O)n1nnc(Br)n1 + hydrogen atom ([H]) | 100.4 |
| C-H | C[Si]([CH]S(C)(=O)=O)(CC(F)F)n1nnc(Br)n1 + hydrogen atom ([H]) | 100.3 |
| C-Si | C[Si](CC(F)F)n1nnc(Br)n1 + [CH2]S(C)(=O)=O | 98.1 |
| C-Si | methyl radical ([CH3]) + CS(=O)(=O)C[Si](CC(F)F)n1nnc(Br)n1 | 96.3 |
| C-Si | C[Si](CS(C)(=O)=O)n1nnc(Br)n1 + [CH2]C(F)F | 95.5 |
| C-C | [CH2][Si](C)(CS(C)(=O)=O)n1nnc(Br)n1 + F[CH]F | 94.3 |
| C-Br | C[Si](CC(F)F)(CS(C)(=O)=O)n1n[c]nn1 + bromine atom ([Br]) | 85.5 |
| C-S | C[Si](CC(F)F)(C[S](=O)=O)n1nnc(Br)n1 + methyl radical ([CH3]) | 73.3 |
| C-S | [CH2][Si](C)(CC(F)F)n1nnc(Br)n1 + C[S](=O)=O | 72.4 |

### C[Si](CC=NO)(CC(F)F)c1cc[nH]c1CO

| bond | radicals formed | bond dissociation enthalpy (kcal/mol) |
| --- | --- | --- |
| C-F | C[Si](C[CH]F)(CC=NO)c1cc[nH]c1CO + fluorine atom ([F]) | 120.9 |
| C-H | C[Si](CC=NO)(CC(F)F)c1c[c][nH]c1CO + hydrogen atom ([H]) | 119.3 |
| C-H | C[Si](CC=NO)(CC(F)F)c1[c]c[nH]c1CO + hydrogen atom ([H]) | 118.5 |
| C-Si | C[Si](CC=NO)CC(F)F + OCc1[c]cc[nH]1 | 115.6 |
| C-C | C[Si](CC=NO)(CC(F)F)c1[c][nH]cc1 + [CH2]O | 108.8 |
| O-H | C[Si](CC=NO)(CC(F)F)c1cc[nH]c1C[O] + hydrogen atom ([H]) | 106.5 |
| C-H | C[Si](C[C]=NO)(CC(F)F)c1cc[nH]c1CO + hydrogen atom ([H]) | 103.9 |
| C-H | [CH2][Si](CC=NO)(CC(F)F)c1cc[nH]c1CO + hydrogen atom ([H]) | 102.0 |
| C-H | C[Si](CC=NO)(C[C](F)F)c1cc[nH]c1CO + hydrogen atom ([H]) | 99.7 |
| C-H | C[Si]([CH]C(F)F)(CC=NO)c1cc[nH]c1CO + hydrogen atom ([H]) | 99.1 |
| C-C | [CH2][Si](C)(CC(F)F)c1cc[nH]c1CO + [CH]=NO | 99.0 |
| N-H | C[Si](CC=NO)(CC(F)F)C1=C(CO)[N]C=C1 + hydrogen atom ([H]) | 95.9 |
| C-C | [CH2][Si](C)(CC=NO)c1cc[nH]c1CO + F[CH]F | 93.8 |
| C-Si | methyl radical ([CH3]) + OCc1[nH]ccc1[Si](CC=NO)CC(F)F | 93.5 |
| C-Si | C[Si](CC=NO)c1cc[nH]c1CO + [CH2]C(F)F | 92.9 |
| C-H | C[Si]([CH]C=NO)(CC(F)F)c1cc[nH]c1CO + hydrogen atom ([H]) | 87.7 |
| O-H | C[Si](CC=N[O])(CC(F)F)c1cc[nH]c1CO + hydrogen atom ([H]) | 86.9 |
| C-H | C[Si](CC=NO)(CC(F)F)c1cc[nH]c1[CH]O + hydrogen atom ([H]) | 85.8 |
| C-O | [CH2]c1[nH]ccc1[Si](C)(CC=NO)CC(F)F + hydroxyl radical ([OH]) | 82.3 |
| C-Si | C[Si](CC(F)F)c1cc[nH]c1CO + [CH2]C=NO | 79.8 |
| N-O | C[Si](CC=[N])(CC(F)F)c1cc[nH]c1CO + hydroxyl radical ([OH]) | 61.7 |